## Isomers, computed (gas phase, 298.15 K)

### C16H30N2O (±0.3 kcal/mol)

| isomer | ΔH relative to the lowest isomer listed (kcal/mol) |
| --- | --- |
| CC[C@@H]1C[C@@H]2CCCN[C@]2([C@H](O)C2CCCCC2)N1 | 0.0 |
| CC[C@@H]1C[C@H]2CCCN[C@@]2([C@@H](O)C2CCCCC2)N1 | 0.3 |
| CC[C@@H]1C[C@@H]2CCCN[C@@]2([C@H](O)C2CCCCC2)N1 | 3.7 |
| CC[C@@H]1C[C@@H]2CCCN[C@@]2([C@@H](O)C2CCCCC2)N1 | 7.2 |

### C8H12N2O2 (±0.2 kcal/mol)

| isomer | ΔH relative to the lowest isomer listed (kcal/mol) |
| --- | --- |
| C#C[C@@H]1CCC[C@H](N[N+](=O)[O-])C1 | 0.0 |
| C#C[C@@H]1CCC[C@@H](N[N+](=O)[O-])C1 | 0.2 |

### C9H13BrSi (±0.5 kcal/mol)

| isomer | ΔH relative to the lowest isomer listed (kcal/mol) |
| --- | --- |
| C[Si](C)(C)c1ccc(Br)cc1 | 0.2 |
| [SiH3]C[C@@H](Br)Cc1ccccc1 | 27.1 |
| C[Si](C)(C)c1cccc(Br)c1 | 0.1 |
| C[Si](C)(C)c1ccccc1Br | 0.0 |
| [SiH3][C@@H](Br)CCc1ccccc1 | 28.2 |

### C4H8ClNO (±0.3 kcal/mol)

| isomer | ΔH relative to the lowest isomer listed (kcal/mol) |
| --- | --- |
| CNC(=O)CCCl | 1.0 |
| CO/C(C)=N/CCl | 23.0 |
| CCNC(=O)CCl | 0.4 |
| OCC/N=C/CCl | 29.2 |
| COC/N=C/CCl | 38.0 |
| CCC(=O)NCCl | 0.0 |
| CC(=O)N(C)CCl | 4.8 |
| CN(C)C(=O)CCl | 11.5 |

### C3H9BO3Si (±0.4 kcal/mol)

| isomer | ΔH relative to the lowest isomer listed (kcal/mol) |
| --- | --- |
| OB(O)[C@@H](O)/C=C/[SiH3] | 0.0 |
| OB(O)/C=C/OC[SiH3] | 6.5 |
| OB(O)/C=C\[C@@H](O)[SiH3] | 2.3 |

### C6H10N2O3S (±0.5 kcal/mol)

| isomer | ΔH relative to the lowest isomer listed (kcal/mol) |
| --- | --- |
| CS(=O)(=O)[C@@H]1CN(C#N)CCO1 | 52.9 |
| CS(=O)(=O)N1CCO[C@@H](C#N)C1 | 43.1 |
| CC(=O)N[C@@H]1NC(=O)[C@@H]1[S@](C)=O | 25.8 |
| C#C[C@@H](N)C(=O)NCS(C)(=O)=O | 57.4 |
| CS(=O)(=O)CC(=N)OCCC#N | 35.0 |
| CC(=O)CNC(=S)NCC(=O)O | 0.0 |
| C#CCNC(=O)[C@@H](N)S(C)(=O)=O | 55.9 |
| CSN1CC[C@@H]([N+](=O)[O-])CC1=O | 75.5 |
| CC(=O)CNC(=S)NOC(C)=O | 38.4 |
| C[S@@](=O)[C@H]1C(=O)NC(=O)[C@@H]1CN | 11.0 |
| C#CCS(=O)(=O)NCNC(C)=O | 51.0 |
| C#CCNS(=O)(=O)CNC(C)=O | 55.4 |

### C10H12N2O (±0.2 kcal/mol)

| isomer | ΔH relative to the lowest isomer listed (kcal/mol) |
| --- | --- |
| CC(=O)N/C(C)=C/c1ccncc1 | 1.8 |
| CC(=O)N/C(C)=C\c1ccncc1 | 0.0 |

### C5H7F2NO3 (±0.5 kcal/mol)

| isomer | ΔH relative to the lowest isomer listed (kcal/mol) |
| --- | --- |
| NC(=O)C[C@@H](C(=O)O)C(F)F | 0.0 |
| NC(=O)COC(=O)CC(F)F | 11.6 |
| COC(=O)C[C@@H](N=O)C(F)F | 78.4 |
| CO/C=N/OC(=O)CC(F)F | 70.9 |
| O=C(CCO)O/N=C/C(F)F | 70.5 |
| O=C(O)C/C(CC(F)F)=N/O | 48.6 |